## Computed conformers of OCc1ccc(-c2ccccc2)[nH]1 (isolated molecules, atoms numbered as in the SMILES, hydrogens last, machine-learned potential, ±0.004 eV)

conformer  shape                                                   relative energy (eV)
1          H14-O1-C2-C3 57°; O1-C2-C3-C4 -129°; C5-C6-C7-C8 154°   0.000
2          H14-O1-C2-C3 -170°; O1-C2-C3-C4 -144°; C5-C6-C7-C8 23°  0.050
3          H14-O1-C2-C3 171°; O1-C2-C3-C4 148°; C5-C6-C7-C8 20°    0.057